## Enthalpies of isomers of C8H8FP (calculated, isolated molecules, 298.15 K, from a machine-learned potential, ±0.2 kcal/mol)

isomer,enthalpy above the lowest of these (kcal/mol)
Fc1ccc(/C=C/P)cc1,0.0
Fc1ccc(/C=C\P)cc1,1.1